## Calculated reaction thermochemistry (gas phase, 298.15 K, ±0.04 eV)

| reaction | ΔH (eV) |
| --- | --- |
| N#CC(N)(CC1CC1)c1ccc(N)cc1 + [H][H] (hydrogen) → CC(C)CC(N)(C#N)c1ccc(N)cc1 | -1.561 |
| N#CC(N)(CC1CC1)c1ccc(N)cc1 + O (water) → NC(=O)C(N)(CC1CC1)c1ccc(N)cc1 | -0.814 |
| N#CC(N)(CC1CCC1)c1ccc(Cl)cc1 + O[N+](=O)[O-] (nitric acid) → N#CC(N)(CC1CCC1)c1ccc(Cl)cc1[N+](=O)[O-] + O (water) | -0.934 |
| N#CC(N)(CC1CCC1)c1ccc(Cl)cc1 + O (water) → NC(=O)C(N)(CC1CCC1)c1ccc(Cl)cc1 | -0.816 |
| N#CC(N)(CC1CO1)c1ccc(F)cc1 + ClCl (chlorine) → N#CC(N)(CC1CO1)c1ccc(F)cc1Cl + Cl (hydrogen chloride) | -1.022 |
| N#CC(N)(CC1CO1)c1ccc(F)cc1 + ClCl (chlorine) → N#CC(N)(CC1CO1)c1ccc(F)c(Cl)c1 + Cl (hydrogen chloride) | -1.090 |
| N#CC(N)(CCC(=O)O)c1ccc(Cl)cc1 + ClCl (chlorine) → N#CC(N)(CCC(=O)O)c1ccc(Cl)cc1Cl + Cl (hydrogen chloride) | -1.042 |
| N#CC(N)(CCC(=O)O)c1ccc(Cl)cc1 + ClCl (chlorine) → N#CC(N)(CCC(=O)O)c1ccc(Cl)c(Cl)c1 + Cl (hydrogen chloride) | -1.116 |
| N#CC(N)(CCCO)c1ccc([N+](=O)[O-])cc1 + ClCl (chlorine) → N#CC(N)(CCC(O)Cl)c1ccc([N+](=O)[O-])cc1 + Cl (hydrogen chloride) | -1.481 |
| N#CC(N)(CCCO)c1ccc([N+](=O)[O-])cc1 + C (methane) → Cc1ccc([N+](=O)[O-])cc1 + N#CC(N)CCCO | 0.133 |
| N#CC(N)(CCCl)[N+](=O)[O-] + C (methane) → CCCCl + N#CC(N)[N+](=O)[O-] | 0.253 |
| N#CC(N)(CCCl)[N+](=O)[O-] → C=CC(N)(C#N)[N+](=O)[O-] + Cl (hydrogen chloride) | 0.676 |
| N#CC(N)(CCF)C(F)F + C (methane) → CC(N)(C#N)C(F)F + CCF | 0.075 |
| N#CC(N)(CCF)C(F)F + ClCl (chlorine) → N#CC(N)(C(F)F)C(Cl)CF + Cl (hydrogen chloride) | -1.092 |
| N#CC(N)(CCO)C1CO1 + O (water) → NC(=O)C(N)(CCO)C1CO1 | -0.897 |
| N#CC(N)(CCO)C1CO1 + O (water) → N#CC(N)(CCO)C(O)CO | -0.951 |
| N#CC(N)(CCO)Cc1ccncc1 + O (water) → NC(=O)C(N)(CCO)Cc1ccncc1 | -0.918 |
| N#CC(N)(CCO)Cc1ccncc1 + ClCl (chlorine) → N#CC(N)(CCO)Cc1ccncc1Cl + Cl (hydrogen chloride) | -1.232 |
| N#CC(N)(CCc1ccccc1)c1ccncc1 + ClCl (chlorine) → N#CC(N)(CC(Cl)c1ccccc1)c1ccncc1 + Cl (hydrogen chloride) | -1.240 |
| N#CC(N)(CCc1ccccc1)c1ccncc1 + ClCl (chlorine) → N#CC(N)(CCc1ccccc1)c1ccnc(Cl)c1 + Cl (hydrogen chloride) | -1.357 |
| N#CC(N)(CCl)C(F)F + ClCl (chlorine) → N#CC(N)(CCl)C(F)(F)Cl + Cl (hydrogen chloride) | -1.181 |
| N#CC(N)(CCl)C(F)F + O (water) → N#CC(N)(CO)C(F)F + Cl (hydrogen chloride) | 0.117 |
| N#CC(N)(CCl)CC1CC1 + C (methane) → CC(N)(C#N)CCl + CC1CC1 (methylcyclopropane) | 0.162 |
| N#CC(N)(CCl)CC1CC1 + ClCl (chlorine) → N#CC(N)(CCl)CC1CC1Cl + Cl (hydrogen chloride) | -1.187 |